Enthalpies of homolysis (calculated, gas phase, 298.15 K, ±0.5 kcal/mol)

[N-]=[N+]=NC(=O)CC1CO1:

bond: radicals formed, enthalpy of homolysis (kcal/mol)
C-H: [N-]=[N+]=NC(=O)CC1[CH]O1 + [H], 104.1
C-H: [N-]=[N+]=NC(=O)C[C]1CO1 + [H], 103.0
C-H: [N-]=[N+]=NC(=O)[CH]C1CO1 + [H], 91.5
C-C: [CH2]C(=O)N=[N+]=[N-] + [CH]1CO1, 90.6
C-C: [N-]=[N+]=N[C]=O + [CH2]C1CO1, 86.8
C-N: [N]=[N+]=[N-] + O=[C]CC1CO1, 78.5

[N-]=[N+]=NC(=O)CC=O:

C-H: [N-]=[N+]=NC(=O)[CH]C=O + [H], 90.2
C-H: [N-]=[N+]=NC(=O)C[C]=O + [H], 89.8
C-C: [N-]=[N+]=N[C]=O + [CH2]C=O, 80.4
C-N: [N]=[N+]=[N-] + O=[C]CC=O, 78.1
C-C: [CH2]C(=O)N=[N+]=[N-] + [CH]=O, 76.2